Bonds broken and formed (calculated, gas phase, 298.15 K, bond dissociation enthalpies in kJ/mol, machine-learned potential, ±2 kJ/mol)

CC(C)CCC(F)(F)F + OO -> OC(F)(F)F + CC(C)CCO
Broken: C-C in CC(C)CCC(F)(F)F 425.9, O-O in OO 209.5
Formed: C-O in OC(F)(F)F 479.6, C-O in CC(C)CCO 392.4
ΔH = 635.4 - 872.0 = -236.6 kJ/mol

CC(C)(C)c1cc(C(C)(C)C)[nH]n1 + O -> CC(C)(C)O + CC(C)(C)c1cc[nH]n1
Broken: C-C in CC(C)(C)c1cc(C(C)(C)C)[nH]n1 448.2, O-H in O 496.4
Formed: C-O in CC(C)(C)O 402.1, C-H in CC(C)(C)c1cc[nH]n1 498.2
ΔH = 944.6 - 900.3 = 44.3 kJ/mol